Geometry, computed (isolated molecules, Å, at the energy minimum)

Cc1coc(C(F)(F)F)n1, C5H4F3NO:

14
Cc1coc(C(F)(F)F)n1 C5H4F3NO
H 1.70 -1.03 1.54
N -0.38 0.55 -0.46
F -2.68 -0.41 -1.64
C -0.81 -0.65 -0.29
C 0.79 0.60 0.30
C 1.62 1.83 0.38
C 0.97 -0.61 0.88
F -1.73 -2.34 -1.61
C -2.04 -1.27 -0.87
H 2.49 1.66 1.02
H 1.97 2.11 -0.61
F -2.87 -1.68 0.09
H 1.04 2.65 0.78
O -0.07 -1.43 0.51

Rotational constants (GHz): 3.101, 0.861, 0.767

Br[C@H]1C[C@H](c2ccccc2)CO1, C10H11BrO:

23
Br[C@H]1C[C@H](c2ccccc2)CO1 C10H11BrO
C -1.56 1.17 0.28
H 1.29 0.62 -2.16
H 1.97 -1.52 -3.20
C 0.43 1.22 1.62
Br -1.43 3.92 1.10
C 1.07 -0.32 -1.66
C 0.12 -1.51 0.19
H 1.47 -3.66 -2.06
H 1.14 2.05 1.70
H 0.87 0.33 2.07
C -0.03 1.01 0.17
C -1.70 1.99 1.54
C 1.17 -2.72 -1.61
H -2.67 1.97 2.04
H -0.40 -1.52 1.14
C 0.40 -0.30 -0.44
H -2.03 0.20 0.46
H 0.29 -3.65 0.11
O -0.73 1.53 2.40
C 0.51 -2.72 -0.39
C 1.45 -1.52 -2.25
H 0.36 1.82 -0.44
H -2.01 1.62 -0.60

Rotational constants (GHz): 2.179, 0.291, 0.273

Br[C@H]1C[C@@H](c2ccccc2)CO1, C10H11BrO:

23
Br[C@H]1C[C@@H](c2ccccc2)CO1 C10H11BrO
H 2.41 0.62 -1.37
C 2.18 -2.00 0.38
C 0.72 -1.92 -0.06
H 2.03 0.65 0.37
C 0.63 -0.55 -0.79
C -1.68 1.52 1.41
H 0.52 -0.73 -1.86
C -0.50 0.33 -0.34
H -1.33 0.54 -2.30
H 0.52 -2.74 -0.76
C -2.60 1.99 0.49
Br 2.32 -1.58 2.34
C -1.42 0.82 -1.26
C -0.64 0.69 1.01
C -2.47 1.64 -0.85
H 2.66 -2.97 0.31
H 0.07 0.32 1.74
H -3.41 2.63 0.80
H -3.18 2.00 -1.58
H 0.03 -2.00 0.77
H -1.77 1.78 2.46
O 2.88 -1.08 -0.36
C 2.02 0.04 -0.54

Rotational constants (GHz): 1.440, 0.381, 0.324

CC(=O)N[C@H]1C(=O)N[C@@H]1N, C5H9N3O2:

19
CC(=O)N[C@H]1C(=O)N[C@@H]1N C5H9N3O2
H 1.61 -2.03 2.27
O 3.03 0.05 0.91
H 0.19 -3.04 -0.43
N 0.26 0.97 -0.22
N -0.46 -2.62 0.23
H 0.94 -0.78 -1.18
H 0.87 1.73 -0.01
H -0.78 3.30 -0.31
C 0.79 -0.37 -0.18
H -1.38 2.89 -1.92
C 0.07 -1.40 0.75
C -1.41 2.61 -0.87
H -0.68 -0.91 1.37
C -0.97 1.18 -0.74
O -1.68 0.24 -1.08
N 1.37 -1.56 1.42
H -1.32 -2.43 -0.25
H -2.44 2.70 -0.53
C 1.98 -0.53 0.76

Rotational constants (GHz): 2.070, 0.984, 0.705

NCC(Cl)CN, C3H9ClN2:

15
NCC(Cl)CN C3H9ClN2
N -1.02 1.43 -0.20
H 2.01 -0.47 1.93
H -1.06 2.37 -0.55
H 0.48 -1.96 1.13
Cl -1.69 -1.63 -0.76
H -1.97 1.07 -0.20
C -0.20 0.61 -1.09
H 1.33 0.82 1.22
C -0.10 -0.81 -0.57
N 1.55 -0.16 1.09
C 0.31 -0.91 0.89
H -0.55 0.57 -2.12
H 0.81 1.01 -1.09
H -0.52 -0.56 1.51
H 0.60 -1.37 -1.19

Rotational constants (GHz): 3.523, 2.164, 1.556

C#CCCC(=O)C[C@H](O)c1ccco1, C11H12O3:

26
C#CCCC(=O)C[C@H](O)c1ccco1 C11H12O3
H 6.44 1.88 1.24
H -4.03 -1.21 0.68
C -3.42 -1.74 -0.02
C 2.11 0.97 0.40
H 2.33 2.83 1.47
H 2.64 2.96 -0.25
C 0.64 1.11 0.12
O -1.75 -2.18 -1.44
H 2.57 0.45 -0.44
H -1.87 1.71 0.37
H -2.26 -4.11 -2.00
C 5.40 2.00 1.07
H -1.49 0.49 -1.49
H -0.21 -0.61 1.05
C -2.29 -1.26 -0.61
C -2.56 -3.28 -1.39
C 4.22 2.16 0.87
C -1.57 0.04 -0.49
O 0.11 2.19 -0.02
C -0.15 -0.18 0.04
C 2.79 2.32 0.62
H 2.25 0.32 1.27
H -4.38 -3.76 -0.31
H 0.39 -0.90 -0.58
C -3.59 -3.07 -0.54
O -2.32 0.86 0.37

Rotational constants (GHz): 1.954, 0.249, 0.228